Conformers of COc1cccc(/C=C\C(C)(C)C)c1 (calculated, gas phase, atoms numbered as in the SMILES, hydrogens last, ±0.004 eV)

| conformer | shape | ΔE (eV) |
| --- | --- | --- |
| 1 | C1-O2-C3-C4 179°; C6-C7-C8-C9 -105°; C8-C9-C10-C11 140° | 0.000 |
| 2 | C1-O2-C3-C4 0°; C6-C7-C8-C9 -71°; C8-C9-C10-C11 -25° | 0.003 |
| 3 | C1-O2-C3-C4 -1°; C6-C7-C8-C9 -102°; C8-C9-C10-C11 139° | 0.005 |
| 4 | C1-O2-C3-C4 1°; C6-C7-C8-C9 81°; C8-C9-C10-C11 -103° | 0.006 |
| 5 | C1-O2-C3-C4 -180°; C6-C7-C8-C9 98°; C8-C9-C10-C11 -2° | 0.006 |